Distorted molecules: computed positions (Å), displacements from the relaxed shape (Å), forces (eV/Å, ±0.009) and work on the way back, half of force times distance (eV); atoms in the order of the SMILES, hydrogens last

## FC(F)COCc1ccco1

{"atoms": ["F", "C", "F", "C", "O", "C", "C", "C", "C", "C", "O", "H", "H", "H", "H", "H", "H", "H", "H"],
 "positions": [[-0.215, 2.003, -1.907], [-1.398, 1.337, -2.025], [-2.383, 2.223, -1.728], [-1.46, 0.187, -1.05], [-0.594, -0.857, -1.421], [0.758, -0.721, -0.979], [0.889, -0.634, 0.495], [1.269, 0.453, 1.308], [1.153, -0.15, 2.661], [0.742, -1.434, 2.523], [0.577, -1.751, 1.213], [-1.502, 1.028, -3.064], [-1.251, 0.565, -0.046], [-2.471, -0.215, -1.072], [1.23, 0.156, -1.421], [1.253, -1.614, -1.352], [1.533, 1.366, 1.031], [1.359, 0.356, 3.586], [0.533, -2.22, 3.225]],
 "displacements": [[0.0, 0.0, 0.0], [0.0, 0.0, 0.0], [0.0, 0.0, 0.0], [0.0, 0.0, 0.0], [0.0, 0.0, 0.0], [0.0, 0.0, 0.0], [0.0, 0.0, 0.0], [0.023, 0.079, -0.024], [0.0, 0.0, 0.0], [0.0, 0.0, 0.0], [0.0, 0.0, 0.0], [0.0, 0.0, 0.0], [0.0, 0.0, 0.0], [0.0, 0.0, 0.0], [0.0, 0.0, 0.0], [0.0, 0.0, 0.0], [0.0, 0.0, 0.0], [0.0, 0.0, 0.0], [0.0, 0.0, 0.0]],
 "forces": [[0.013, 0.0, 0.0], [-0.018, 0.0, 0.018], [0.004, 0.001, -0.008], [0.016, 0.001, -0.012], [-0.024, -0.019, -0.013], [-0.015, -0.087, -0.034], [0.587, 1.782, 0.548], [-2.167, -7.315, 1.707], [0.272, 1.03, -0.919], [0.132, 0.428, -0.119], [0.158, 0.562, -0.191], [-0.005, -0.001, 0.001], [-0.01, 0.005, -0.007], [-0.001, 0.003, 0.001], [-0.01, -0.004, 0.024], [0.007, -0.011, -0.024], [1.054, 3.649, -1.107], [-0.007, -0.056, 0.112], [0.011, 0.035, 0.023]],
 "work": [[0.0], [0.0], [0.0], [0.0], [0.0], [0.0], [0.0], [0.334], [0.0], [0.0], [0.0], [0.0], [0.0], [0.0], [0.0], [0.0], [0.0], [0.0], [0.0]]}

Sum of the work: 0.334 eV. Energy above the relaxed shape: 0.327 eV

## CC(=O)O[C@H](C#N)Cc1cccs1

{"atoms": ["C", "C", "O", "O", "C", "C", "N", "C", "C", "C", "C", "C", "S", "H", "H", "H", "H", "H", "H", "H", "H", "H"],
 "positions": [[2.952, -0.572, -1.632], [1.851, -1.275, -0.578], [2.206, -2.165, 0.105], [0.791, -0.965, -0.995], [-0.36, -1.644, -0.231], [-1.602, -1.516, -0.92], [-2.624, -1.629, -1.697], [-0.647, -0.886, 1.161], [-0.74, 0.584, 0.969], [-2.056, 1.229, 0.912], [-1.817, 2.635, 0.542], [-0.507, 2.938, 0.812], [0.476, 1.674, 0.971], [2.844, 0.451, -1.541], [3.903, -0.805, -1.377], [2.569, -0.932, -2.459], [-0.012, -2.74, -0.08], [0.522, -0.861, 1.605], [-1.213, -1.253, 1.735], [-2.993, 0.558, 0.723], [-2.693, 3.207, 0.503], [-0.228, 4.319, 0.54]],
 "displacements": [[0.112, 0.051, -0.075], [-0.045, 0.068, 0.07], [0.016, -0.083, -0.146], [0.18, 0.077, -0.028], [0.012, -0.011, -0.117], [0.027, 0.117, -0.048], [0.024, 0.016, -0.281], [-0.129, -0.024, -0.044], [0.049, -0.011, -0.042], [-0.067, 0.017, 0.121], [0.047, 0.021, -0.056], [0.061, -0.1, 0.136], [-0.022, -0.062, -0.013], [0.154, 0.001, -0.095], [0.045, 0.084, -0.077], [-0.058, -0.049, 0.132], [0.075, -0.078, -0.181], [0.124, 0.159, -0.166], [0.122, 0.067, -0.027], [-0.066, -0.119, -0.037], [0.002, -0.07, 0.087], [-0.04, 0.278, -0.042]],
 "forces": [[-2.483, 0.236, 5.414], [11.511, -0.273, -2.071], [0.101, -2.027, 2.903], [-11.614, 2.032, -1.146], [0.734, -0.513, 1.82], [-7.66, -1.471, -7.607], [7.361, 1.058, 6.005], [14.613, 5.64, -7.961], [-6.216, -0.536, 0.403], [2.25, -1.2, -2.488], [-0.768, -3.362, 2.676], [-1.601, 7.853, -2.6], [3.387, -0.686, 0.495], [-0.414, 2.211, -0.195], [2.686, -1.234, 0.55], [-1.139, -1.545, -4.513], [-0.766, 1.9, -0.232], [-2.968, -1.117, -0.354], [-8.098, -5.393, 7.658], [1.707, 1.655, 0.608], [-0.451, 1.535, -0.472], [-0.175, -4.767, 1.106]],
 "work": [[0.336], [0.341], [0.127], [0.951], [0.099], [0.007], [0.747], [0.835], [0.158], [0.236], [0.128], [0.618], [0.019], [0.022], [0.013], [0.227], [0.082], [0.243], [0.778], [0.166], [0.075], [0.682]]}

Sum of the work: 6.890 eV. Energy above the relaxed shape: 7.208 eV